## Calculated bond dissociation enthalpies of CC(=O)NCC=NCCO (gas phase, 298.15 K, from a machine-learned potential, ±0.5 kcal/mol)

bond: radicals formed | bond dissociation enthalpy (kcal/mol)
N-H: CC(=O)[N]CC=NCCO + [H] | 109.9
O-H: CC(=O)NCC=NCC[O] + [H] | 106.4
C-H: CC(=O)NC[C]=NCCO + [H] | 99.3
C-H: [CH2]C(=O)NCC=NCCO + [H] | 98.5
C-N: C[C]=O + [NH]CC=NCCO | 97.6
C-O: [CH2]CN=CCNC(C)=O + [OH] | 95.5
C-H: CC(=O)NCC=NC[CH]O + [H] | 95.3
C-C: [CH3] + O=[C]NCC=NCCO | 88.5
C-H: CC(=O)NCC=N[CH]CO + [H] | 87.8
C-C: [CH2]NC(C)=O + [CH]=NCCO | 85.4
C-N: CC([NH])=O + [CH2]C=NCCO | 85.4
C-H: CC(=O)N[CH]C=NCCO + [H] | 79.2
C-N: CC(=O)NCC=[N] + [CH2]CO | 79.1
C-C: [CH2]N=CCNC(C)=O + [CH2]O | 76.8